Relaxed molecules: computed positions (Å); atoms in the order of the SMILES, hydrogens last

CO[C@](O)(CN)c1ccc(C)cc1

Bonds of each atom but hydrogen, with their lengths:
C1: O2 1.419, H14 1.089, H15 1.092, H16 1.086
O2: C1 1.419, C3 1.419
C3: O2 1.419, O4 1.395, C5 1.529, C7 1.513
O4: C3 1.395, H17 0.969
C5: C3 1.529, N6 1.460, H18 1.089, H19 1.091
N6: C5 1.460, H20 1.009, H21 1.010
C7: C3 1.513, C8 1.391, C13 1.394
C8: C7 1.391, C9 1.391, H22 1.079
C9: C8 1.391, C10 1.393, H23 1.083
C10: C9 1.393, C11 1.502, C12 1.395
C11: C10 1.502, H24 1.089, H25 1.088, H26 1.092
C12: C10 1.395, C13 1.389, H27 1.083
C13: C7 1.394, C12 1.389, H28 1.082

Aromatic bonds: C7:C8, C7:C13, C8:C9, C9:C10, C10:C12, C12:C13

28
CO[C@](O)(CN)c1ccc(C)cc1
C 0.501 1.982 -2.043
O -0.728 1.782 -1.363
C -1.014 0.423 -1.074
O -1.009 -0.354 -2.232
C -2.429 0.459 -0.497
N -3.343 0.814 -1.579
C -0.027 -0.150 -0.080
C 0.448 -1.452 -0.195
C 1.323 -1.964 0.758
C 1.739 -1.197 1.844
C 2.709 -1.744 2.852
C 1.251 0.105 1.954
C 0.380 0.625 1.005
H 0.507 1.459 -2.998
H 1.345 1.638 -1.442
H 0.588 3.052 -2.208
H -1.871 -0.179 -2.639
H -2.674 -0.541 -0.141
H -2.442 1.146 0.351
H -4.301 0.626 -1.325
H -3.261 1.799 -1.788
H 0.137 -2.054 -1.035
H 1.686 -2.979 0.655
H 2.643 -2.829 2.913
H 2.521 -1.334 3.842
H 3.735 -1.490 2.579
H 1.559 0.720 2.790
H 0.023 1.642 1.095

CN(/C=C\C(=O)O)CC1CCC1

Bonds of each atom but hydrogen, with their lengths:
C1: N2 1.447, H13 1.087, H14 1.088, H15 1.090
N2: C1 1.447, C3 1.346, C8 1.450
C3: N2 1.346, C4 1.363, H16 1.085
C4: C3 1.363, C5 1.447, H17 1.079
C5: C4 1.447, O6 1.215, O7 1.362
O6: C5 1.215
O7: C5 1.362, H18 0.965
C8: N2 1.450, C9 1.520, H19 1.091, H20 1.094
C9: C8 1.520, C10 1.546, C12 1.549, H21 1.090
C10: C9 1.546, C11 1.547, H22 1.090, H23 1.087
C11: C10 1.547, C12 1.546, H24 1.089, H25 1.087
C12: C9 1.549, C11 1.546, H26 1.088, H27 1.090

Double bonds: C3=C4, C5=O6

27
CN(/C=C\C(=O)O)CC1CCC1
C 1.280 0.592 1.629
N 0.148 0.788 0.749
C 0.126 1.711 -0.231
C 1.136 2.427 -0.801
C 2.547 2.106 -0.798
O 3.078 1.066 -0.464
O 3.286 3.126 -1.315
C -1.004 -0.067 0.957
C -0.775 -1.494 0.485
C -0.694 -1.613 -1.054
C -2.198 -1.973 -1.071
C -2.099 -2.296 0.438
H 1.800 1.539 1.753
H 1.996 -0.132 1.247
H 0.898 0.264 2.596
H -0.879 1.933 -0.574
H 0.845 3.249 -1.437
H 4.190 2.791 -1.346
H -1.849 0.366 0.419
H -1.254 -0.072 2.022
H 0.044 -1.941 1.048
H -0.370 -0.728 -1.601
H -0.077 -2.455 -1.356
H -2.825 -1.103 -1.261
H -2.513 -2.777 -1.732
H -1.935 -3.357 0.616
H -2.905 -1.950 1.085

C(/C=C\c1ccccc1)=C/C=C/c1ccncc1

Bonds of each atom but hydrogen, with their lengths:
C1: C2 1.448, C10 1.354, H19 1.082
C2: C1 1.448, C3 1.350, H20 1.081
C3: C2 1.350, C4 1.468, H21 1.084
C4: C3 1.468, C5 1.399, C9 1.400
C5: C4 1.399, C6 1.388, H22 1.082
C6: C5 1.388, C7 1.392, H23 1.081
C7: C6 1.392, C8 1.391, H24 1.081
C8: C7 1.391, C9 1.390, H25 1.080
C9: C4 1.400, C8 1.390, H26 1.081
C10: C1 1.354, C11 1.444, H27 1.083
C11: C10 1.444, C12 1.346, H28 1.082
C12: C11 1.346, C13 1.462, H29 1.085
C13: C12 1.462, C14 1.398, C18 1.396
C14: C13 1.398, C15 1.385, H30 1.081
C15: C14 1.385, N16 1.338, H31 1.084
N16: C15 1.338, C17 1.335
C17: N16 1.335, C18 1.389, H32 1.082
C18: C13 1.396, C17 1.389, H33 1.082

Double bonds: C1=C10, C2=C3, C11=C12
Aromatic bonds: C4:C5, C4:C9, C5:C6, C6:C7, C7:C8, C8:C9, C13:C14, C13:C18, C14:C15, C15:N16, N16:C17, C17:C18

33
C(/C=C\c1ccccc1)=C/C=C/c1ccncc1
C -0.645 -0.302 -0.824
C 0.080 0.922 -1.094
C 0.440 1.379 -2.312
C 0.281 0.703 -3.605
C -0.027 1.467 -4.736
C -0.182 0.872 -5.980
C -0.013 -0.502 -6.122
C 0.322 -1.271 -5.012
C 0.469 -0.675 -3.765
C -0.868 -0.827 0.404
C -0.363 -0.307 1.653
C -0.636 -0.882 2.839
C -0.159 -0.425 4.143
C 0.550 0.764 4.339
C 0.968 1.103 5.615
N 0.738 0.362 6.705
C 0.055 -0.769 6.517
C -0.408 -1.197 5.279
H -1.076 -0.815 -1.674
H 0.307 1.560 -0.251
H 0.879 2.369 -2.360
H -0.153 2.537 -4.631
H -0.430 1.479 -6.840
H -0.124 -0.967 -7.091
H 0.480 -2.334 -5.118
H 0.765 -1.273 -2.915
H -1.472 -1.724 0.471
H 0.270 0.570 1.620
H -1.253 -1.775 2.852
H 0.773 1.428 3.516
H 1.517 2.023 5.777
H -0.131 -1.365 7.401
H -0.955 -2.127 5.198

CC(=O)CCOC(=O)OCC#N

Bonds of each atom but hydrogen, with their lengths:
C1: C2 1.503, H13 1.090, H14 1.092, H15 1.085
C2: C1 1.503, O3 1.210, C4 1.519
O3: C2 1.210
C4: C2 1.519, C5 1.510, H16 1.095, H17 1.090
C5: C4 1.510, O6 1.445, H18 1.086, H19 1.084
O6: C5 1.445, C7 1.321
C7: O6 1.321, O8 1.201, O9 1.347
O8: C7 1.201
O9: C7 1.347, C10 1.420
C10: O9 1.420, C11 1.469, H20 1.085, H21 1.088
C11: C10 1.469, N12 1.155
N12: C11 1.155

Double bonds: C2=O3, C7=O8
Triple bond: C11#N12

21
CC(=O)CCOC(=O)OCC#N
C -2.077 -2.300 0.011
C -0.875 -2.020 -0.847
O -0.026 -2.853 -1.068
C -0.787 -0.627 -1.447
C 0.628 -0.232 -1.794
O 1.409 -0.051 -0.592
C 1.201 1.094 0.033
O 0.478 1.992 -0.305
O 1.954 1.094 1.150
C 1.753 2.237 1.969
C 0.483 2.145 2.702
N -0.508 2.056 3.289
H -2.989 -1.988 -0.499
H -2.005 -1.709 0.926
H -2.124 -3.355 0.260
H -1.391 -0.636 -2.360
H -1.244 0.109 -0.785
H 0.651 0.688 -2.371
H 1.134 -1.033 -2.320
H 2.577 2.243 2.675
H 1.758 3.148 1.375